Computed heats of reaction (gas phase, 298.15 K, ±0.03 eV):

reaction,type,reaction enthalpy (eV),ΔG (eV)
COC(=O)CC(C)(C)SC + O ⇌ CO + CSC(C)(C)CC(=O)O,hydrolysis of the C(=O)-O bond,0.237,0.181
COC(=O)CC(C)(C)SC + ClCl ⇌ CSC(C)(C)CC(=O)OCCl + Cl,chlorination of a saturated carbon,-1.201,-1.180
C=CS(=O)(=O)CCB(O)O + C ⇌ C=CS(=O)(=O)CC + CB(O)O,exchange of groups with methane,0.065,-0.046
C=CS(=O)(=O)CCB(O)O + ClCl ⇌ C=CS(=O)(=O)C(Cl)CB(O)O + Cl,chlorination of a saturated carbon,-1.159,-1.111
CSC1=CC(c2ccncc2)C1 + OO ⇌ CS(=O)C1=CC(c2ccncc2)C1 + O,oxidation of the sulfur atom with hydrogen peroxide,-1.986,-1.927
CSC1=CC(c2ccncc2)C1 + ClCl ⇌ CSC1=CC(c2ccnc(Cl)c2)C1 + Cl,chlorination of the aromatic ring,-1.350,-1.316